Bond strengths of COC(=O)CC(=N)OCC1CCC1, calculated (gas phase, 298.15 K, ±0.6 kcal/mol)

bond: radicals formed; bond dissociation enthalpy (kcal/mol)
- C-O: C[O] + N=C(C[C]=O)OCC1CCC1; 100.9
- C-H: COC(=O)CC(=N)OCC1[CH]CC1 + [H]; 100.6
- C-H: [CH2]OC(=O)CC(=N)OCC1CCC1 + [H]; 99.8
- C-H: COC(=O)CC(=N)OCC1C[CH]C1 + [H]; 99.8
- C-O: COC(=O)C[C]=N + [O]CC1CCC1; 99.3
- C-H: COC(=O)CC(=N)OC[C]1CCC1 + [H]; 99.3
- N-H: COC(=O)CC(=[N])OCC1CCC1 + [H]; 99.1
- C-H: COC(=O)CC(=N)O[CH]C1CCC1 + [H]; 96.6
- C-H: COC(=O)[CH]C(=N)OCC1CCC1 + [H]; 90.3
- C-C: [CH2]OC(=N)CC(=O)OC + [CH]1CCC1; 90.3
- C-C: [CH2]C(=O)OC + N=[C]OCC1CCC1; 89.2
- C-O: [CH3] + N=C(CC([O])=O)OCC1CCC1; 89.2
- C-C: CO[C]=O + [CH2]C(=N)OCC1CCC1; 86.6
- C-O: COC(=O)CC(=N)[O] + [CH2]C1CCC1; 80.4